**Calculated acidities of CC(CS)CC(C)(C)C (isolated molecules, 298.15 K, ±0.5 kcal/mol)**

ion formed: atom | deprotonation enthalpy (kcal/mol)
- CC(C[S-])CC(C)(C)C: S | 351.9